Bond lengths and angles (computed, gas phase, atoms numbered as in the SMILES, hydrogens last)

C=CO[C@H](/C=C\CN)C(C)C:

bond	length (Å)
C1=C2	1.334
C2-O3	1.354
O3-C4	1.431
C4-C5	1.501
C5=C6	1.335
C6-C7	1.502
C7-N8	1.466
C4-C9	1.531
C9-C10	1.523
C9-C11	1.523

angle	value (degrees)
C1-C2-O3	128.6
C2-O3-C4	117.2
O3-C4-C5	109.8
O3-C4-C9	106.0
C5-C4-C9	113.4
C4-C5-C6	126.9
C5-C6-C7	127.2
C6-C7-N8	114.5
C4-C9-C10	112.6
C4-C9-C11	110.6
C10-C9-C11	111.1

C=C(C)c1ccc(C(C)=O)o1:

bond	length (Å)
C1=C2	1.339
C2-C3	1.500
C2-C4	1.453
C4:C5	1.369
C5:C6	1.420
C6:C7	1.363
C7-C8	1.467
C8-C9	1.504
C8=O10	1.216
C7:O11	1.366
O11:C4	1.358

angle	value (degrees)
C1-C2-C3	122.7
C1-C2-C4	121.4
C3-C2-C4	115.8
C2-C4-C5	131.7
C2-C4-O11	118.4
C5-C4-O11	109.8
C4-C5-C6	106.6
C5-C6-C7	106.2
C6-C7-C8	131.6
C6-C7-O11	110.2
C8-C7-O11	118.2
C7-C8-C9	117.3
C7-C8-O10	119.8
C9-C8-O10	122.9

CC(=O)[C@H]1CC[C@H]2CCC[C@H]2CS1:

bond	length (Å)
C1-C2	1.507
C2=O3	1.214
C2-C4	1.518
C4-C5	1.525
C5-C6	1.531
C6-C7	1.531
C7-C8	1.551
C8-C9	1.529
C9-C10	1.523
C10-C11	1.530
C11-C12	1.515
C12-S13	1.811
S13-C4	1.819
C11-C7	1.555

angle	value (degrees)
C1-C2-O3	121.9
C1-C2-C4	116.4
O3-C2-C4	121.7
C2-C4-C5	114.8
C2-C4-S13	106.8
C5-C4-S13	116.0
C4-C5-C6	119.3
C5-C6-C7	116.4
C6-C7-C8	110.2
C6-C7-C11	116.2
C8-C7-C11	104.3
C7-C8-C9	106.5
C8-C9-C10	102.3
C9-C10-C11	102.6

FCc1ccc(-c2ccco2)cc1:

bond	length (Å)
F1-C2	1.387
C2-C3	1.499
C3:C4	1.394
C4:C5	1.386
C5:C6	1.398
C6-C7	1.456
C7:C8	1.363
C8:C9	1.429
C9:C10	1.355
C10:O11	1.359
C6:C12	1.396
C12:C13	1.389
C13:C3	1.391
O11:C7	1.364

angle	value (degrees)
F1-C2-C3	110.8
C2-C3-C4	120.8
C2-C3-C13	120.1
C4-C3-C13	119.0
C3-C4-C5	120.4
C4-C5-C6	120.7
C5-C6-C7	120.3
C5-C6-C12	118.8
C7-C6-C12	120.9
C6-C7-C8	133.3
C6-C7-O11	117.0
C8-C7-O11	109.7
C7-C8-C9	106.5
C8-C9-C10	106.0

CS(=O)(=O)[C@H]1CCC[C@H]1O:

bond	length (Å)
C1-S2	1.766
S2=O3	1.432
S2=O4	1.443
S2-C5	1.773
C5-C6	1.535
C6-C7	1.548
C7-C8	1.541
C8-C9	1.521
C9-O10	1.410
C9-C5	1.537

angle	value (degrees)
C1-S2-O3	108.2
C1-S2-O4	107.3
C1-S2-C5	104.0
O3-S2-O4	119.3
O3-S2-C5	108.8
O4-S2-C5	108.2
S2-C5-C6	112.2
S2-C5-C9	116.0
C6-C5-C9	103.9
C5-C6-C7	103.9
C6-C7-C8	106.2
C7-C8-C9	104.3
C8-C9-O10	107.2
C8-C9-C5	100.4

CS(=O)(=O)[C@H]1CCC[C@@H]1O:

bond	length (Å)
C1-S2	1.765
S2=O3	1.435
S2=O4	1.441
S2-C5	1.771
C5-C6	1.539
C6-C7	1.543
C7-C8	1.526
C8-C9	1.517
C9-O10	1.404
C9-C5	1.545

angle	value (degrees)
C1-S2-O3	108.0
C1-S2-O4	108.0
C1-S2-C5	104.9
O3-S2-O4	119.3
O3-S2-C5	109.2
O4-S2-C5	106.4
S2-C5-C6	115.4
S2-C5-C9	107.9
C6-C5-C9	106.6
C5-C6-C7	104.8
C6-C7-C8	104.6
C7-C8-C9	102.6
C8-C9-O10	112.1
C8-C9-C5	102.5